## Computed bond strengths (isolated molecules, 298.15 K, ±0.4 kcal/mol)

### BrC1CCCS1

bond: radicals formed, bond dissociation enthalpy (kcal/mol)
- C-H: BrC1C[CH]CS1 + hydrogen atom ([H]), 98.6
- C-H: BrC1[CH]CCS1 + hydrogen atom ([H]), 95.4
- C-H: Br[C]1CCCS1 + hydrogen atom ([H]), 92.6
- C-H: BrC1CC[CH]S1 + hydrogen atom ([H]), 92.1
- C-Br: bromine atom ([Br]) + [CH]1CCCS1, 62.5

### COC(=O)C(C)(C)CS

- C-H: [CH2]C(C)(CS)C(=O)OC + hydrogen atom ([H]), 102.5
- C-O: methoxy radical (C[O]) + CC(C)([C]=O)CS, 100.1
- C-H: [CH2]OC(=O)C(C)(C)CS + hydrogen atom ([H]), 99.5
- C-H: COC(=O)C(C)(C)[CH]S + hydrogen atom ([H]), 95.8
- C-C: CO[C]=O + C[C](C)CS, 89.1
- C-O: methyl radical ([CH3]) + CC(C)(CS)C([O])=O, 87.5
- S-H: COC(=O)C(C)(C)C[S] + hydrogen atom ([H]), 87.3
- C-C: COC(=O)[C](C)CS + methyl radical ([CH3]), 79.7
- C-S: [CH2]C(C)(C)C(=O)OC + sulfanyl radical ([SH]), 76.1
- C-C: COC(=O)[C](C)C + [CH2]S, 74.3